# Computed conformers of O=C(Nc1cnccn1)[C@@H]1CN[C@H](NC(=O)[C@@H]2CN2)SC1 (isolated molecules, atoms numbered as in the SMILES, hydrogens last, ±0.1 kcal/mol)

| conformer | shape | ΔE (kcal/mol) |
| --- | --- | --- |
| 1 | O1-C2-N3-C4 -4°; C2-N3-C4-C5 13°; O1-C2-C10-C11 -158°; N12-C13-N14-C15 79°; C13-N14-C15-O16 4°; C2 on C10 axial; N14 on C13 equatorial; hydrogen bond N3-H···N12 1.98 Å | 0.00 |
| 2 | O1-C2-N3-C4 -1°; C2-N3-C4-C5 2°; O1-C2-C10-C11 -133°; N12-C13-N14-C15 64°; C13-N14-C15-O16 3°; hydrogen bond N3-H···N12 2.09 Å | 2.33 |
| 3 | O1-C2-N3-C4 1°; C2-N3-C4-C5 -1°; O1-C2-C10-C11 30°; N12-C13-N14-C15 -61°; C13-N14-C15-O16 5°; hydrogen bond N12-H···O16 2.26 Å; hydrogen bond N14-H···N19 2.18 Å | 4.09 |
| 4 | O1-C2-N3-C4 -3°; C2-N3-C4-C5 -133°; O1-C2-C10-C11 -166°; N12-C13-N14-C15 72°; C13-N14-C15-O16 2°; C2 on C10 axial; N14 on C13 equatorial; hydrogen bond N3-H···N12 1.99 Å | 5.85 |